Computed torsional energies (isolated molecules, the rest relaxed at each angle, atoms numbered as in the SMILES, hydrogens last, ±0.1 kcal/mol):

C[C@@](O)(C#N)[Si](C)(C)C

C1-C2-Si6-C7 angle (degrees): energy (kcal/mol)
- -165: 0.3
- -150: 1.3
- -135: 2.5
- -120: 3.1
- -105: 2.5
- -90: 1.4
- -75: 0.4
- -60: 0.0
- -45: 0.3
- -30: 1.3
- -15: 2.5
- 0: 3.1
- 15: 2.5
- 30: 1.3
- 45: 0.4
- 60: 0.0
- 75: 0.3
- 90: 1.4
- 105: 2.5
- 120: 3.1
- 135: 2.5
- 150: 1.3
- 165: 0.4
- 180: 0.0

CC(C)(C)c1cncs1

C1-C2-C5-C6 angle (degrees): energy (kcal/mol)
- -165: 0.9
- -150: 0.5
- -135: 0.2
- -120: 0.0
- -105: 0.2
- -90: 0.5
- -75: 0.9
- -60: 1.1
- -45: 0.9
- -30: 0.5
- -15: 0.2
- 0: 0.0
- 15: 0.2
- 30: 0.5
- 45: 0.9
- 60: 1.1
- 75: 0.9
- 90: 0.5
- 105: 0.2
- 120: 0.0
- 135: 0.2
- 150: 0.5
- 165: 0.9
- 180: 1.1

Cc1ccc([C@@H]2CCCC2=O)cc1

C4-C5-C6-C7 angle (degrees): energy (kcal/mol)
- -165: 0.2
- -150: 0.4
- -135: 0.2
- -120: 0.0
- -105: 0.0
- -90: 0.2
- -75: 0.4
- -60: 0.8
- -45: 1.0
- -30: 0.8
- -15: 0.3
- 0: 0.1
- 15: 0.2
- 30: 0.4
- 45: 0.3
- 60: 0.0
- 75: 0.0
- 90: 0.2
- 105: 0.5
- 120: 0.8
- 135: 1.0
- 150: 0.8
- 165: 0.4
- 180: 0.1

C=C=CCCC#N

C3-C4-C5-C6 angle (degrees): energy (kcal/mol)
- -165: 0.6
- -150: 1.6
- -135: 2.9
- -120: 3.5
- -105: 3.0
- -90: 1.7
- -75: 0.5
- -60: 0.0
- -45: 0.6
- -30: 2.0
- -15: 3.6
- 0: 4.4
- 15: 3.6
- 30: 2.0
- 45: 0.6
- 60: 0.0
- 75: 0.5
- 90: 1.7
- 105: 3.0
- 120: 3.5
- 135: 2.9
- 150: 1.6
- 165: 0.6
- 180: 0.3